Reaction enthalpies from bond strengths, calculated (isolated molecules, 298.15 K, bond dissociation enthalpies in kJ/mol, from a machine-learned potential, ±3 kJ/mol):

O=C(CC1CC1)NCCc1ccccc1 + CCl -> CCC(=O)NCCc1ccccc1 + ClC1CC1; broken C-C in O=C(CC1CC1)NCCc1ccccc1 399.8, C-Cl in CCl 349.7; formed C-C in CCC(=O)NCCc1ccccc1 361.2, C-Cl in ClC1CC1 383.8; ΔH 749.5 - 745.0 = 4.5 kJ/mol